# Conformers, calculated (isolated molecules, atoms numbered as in the SMILES, hydrogens last, from a machine-learned potential, ±0.4 kJ/mol)

## FC(F)(F)C#CCC1CC1

conformer: shape; energy above the lowest (kJ/mol)
1: C6-C7-C8-C9 -36°; 0.0
2: C6-C7-C8-C9 83°; 0.5

## FC(F)(F)CC#CCc1ccccc1

conformer: shape | energy above the lowest (kJ/mol)
1: F1-C2-C5-C6 61°; C7-C8-C9-C10 -89° | 0.0
2: F1-C2-C5-C6 -179°; C7-C8-C9-C10 -93° | 0.1
3: F1-C2-C5-C6 61°; C7-C8-C9-C10 85° | 0.2

## FC(F)(F)CC#COC(F)(F)F

1: F1-C2-C5-C6 -180°; C7-O8-C9-F10 180° | 0.0
2: F1-C2-C5-C6 -61°; C7-O8-C9-F10 180° | 1.7

## FC(F)(F)OC#CCC1CC1

1: F1-C2-O5-C6 -62°; C7-C8-C9-C10 -35° | 0.0
2: F1-C2-O5-C6 180°; C7-C8-C9-C10 -36° | 0.1
3: F1-C2-O5-C6 -60°; C7-C8-C9-C10 83° | 1.0
4: F1-C2-O5-C6 -180°; C7-C8-C9-C10 -154° | 1.1
5: F1-C2-O5-C6 59°; C7-C8-C9-C10 83° | 1.5

## FC(F)(F)OC#CCc1ccccc1

1: F1-C2-O5-C6 60°; C7-C8-C9-C10 -85° | 0.0
2: F1-C2-O5-C6 180°; C7-C8-C9-C10 93° | 0.0
3: F1-C2-O5-C6 -61°; C7-C8-C9-C10 -89° | 0.0
4: F1-C2-O5-C6 -180°; C7-C8-C9-C10 -86° | 0.0
5: F1-C2-O5-C6 -61°; C7-C8-C9-C10 -86° | 0.0

## FC(F)(F)OC#CCc1ccncc1

1: F1-C2-O5-C6 -61°; C7-C8-C9-C10 93° | 0.0
2: F1-C2-O5-C6 -60°; C7-C8-C9-C10 -94° | 0.0
3: F1-C2-O5-C6 -61°; C7-C8-C9-C10 -85° | 0.0
4: F1-C2-O5-C6 61°; C7-C8-C9-C10 -89° | 0.2
5: F1-C2-O5-C6 -61°; C7-C8-C9-C10 -86° | 0.3